**Conformers, computed (gas phase, atoms numbered as in the SMILES, hydrogens last, ±0.1 kcal/mol)**

FC(F)(F)N1CCCC[C@@H]2CCS[C@@H]21:

| conformer | shape | relative energy (kcal/mol) |
| --- | --- | --- |
| 1 | F1-C2-N5-C6 -50° | 0.00 |
| 2 | F1-C2-N5-C6 -172° | 2.82 |
| 3 | F1-C2-N5-C6 164° | 3.66 |
| 4 | F1-C2-N5-C6 165° | 6.43 |

FC(F)(F)N1CCCC[C@@H]2CCS[C@H]21:

| conformer | shape | relative energy (kcal/mol) |
| --- | --- | --- |
| 1 | F1-C2-N5-C6 -39° | 0.00 |
| 2 | F1-C2-N5-C6 -177° | 2.12 |
| 3 | F1-C2-N5-C6 79° | 3.12 |
| 4 | F1-C2-N5-C6 -179° | 4.80 |
| 5 | F1-C2-N5-C6 -159° | 5.24 |

FC(F)(F)N1CCCOC1:

| conformer | shape | relative energy (kcal/mol) |
| --- | --- | --- |
| 1 | F1-C2-N5-C6 56°; C2 on N5 equatorial | 0.00 |
| 2 | F1-C2-N5-C6 172° | 3.66 |
| 3 | F1-C2-N5-C6 179° | 4.91 |
| 4 | F1-C2-N5-C6 -49° | 5.73 |

18
FC(F)(F)N1CCCOC1 conformer 1, 0.00 kcal/mol
F -1.9069 -2.2835 0.1943
C -0.5951 -2.0778 0.3011
F 0.0373 -3.0576 -0.3439
F -0.2960 -2.2399 1.6152
N -0.2415 -0.8291 -0.2153
C -0.9654 0.2947 0.3876
C -0.6103 1.5498 -0.3920
C 0.8971 1.7079 -0.4511
O 1.4996 0.5386 -0.9863
C 1.2014 -0.5786 -0.2072
H -2.0315 0.0931 0.3390
H -0.6819 0.4135 1.4418
H -1.0575 2.4210 0.0874
H -1.0054 1.4692 -1.4041
H 1.2976 1.8943 0.5536
H 1.1930 2.5273 -1.1006
H 1.7140 -1.4284 -0.6434
H 1.5513 -0.4146 0.8240

18
FC(F)(F)N1CCCOC1 conformer 2, 3.66 kcal/mol
F -3.0257 -0.7263 0.0444
C -1.7905 -1.2224 -0.0476
F -1.7354 -2.3500 0.6636
F -1.6299 -1.5836 -1.3404
N -0.8473 -0.3063 0.4264
C 0.5110 -0.8720 0.5208
C 1.4896 0.2818 0.6364
C 1.4344 1.1259 -0.6379
O 0.1408 1.0680 -1.2381
C -0.8604 0.9863 -0.2607
H 0.5618 -1.5222 1.3896
H 0.7457 -1.4625 -0.3697
H 2.4976 -0.0992 0.7895
H 1.2326 0.8785 1.5118
H 1.6979 2.1663 -0.4290
H 2.1195 0.7388 -1.3892
H -0.7251 1.7733 0.4844
H -1.8165 1.1255 -0.7542

18
FC(F)(F)N1CCCOC1 conformer 3, 4.91 kcal/mol
F -2.0472 -0.7891 1.9883
C -0.7309 -0.8779 1.7850
F -0.3708 -2.1562 1.9001
F -0.1449 -0.2324 2.8234
N -0.3999 -0.3682 0.5325
C 1.0304 -0.3891 0.2128
C 1.1577 -0.2517 -1.3024
C 0.0504 0.6827 -1.7938
O -0.2849 1.5929 -0.7523
C -1.0000 0.9545 0.2638
H 1.5531 0.4263 0.7193
H 1.4466 -1.3299 0.5607
H 1.0603 -1.2253 -1.7812
H 2.1399 0.1502 -1.5468
H 0.3677 1.2881 -2.6375
H -0.8388 0.1170 -2.0836
H -2.0420 0.7983 -0.0239
H -0.9465 1.6100 1.1357

18
FC(F)(F)N1CCCOC1 conformer 4, 5.73 kcal/mol
F -2.1119 1.9522 -0.3673
C -1.3985 1.1450 -1.1518
F -2.2338 0.4922 -1.9585
F -0.6624 1.9549 -1.9545
N -0.6415 0.2625 -0.3864
C 0.1396 0.8845 0.6928
C 1.0859 -0.1821 1.2534
C 0.4965 -1.5618 1.0286
O 0.3705 -1.8474 -0.3636
C 0.1471 -0.6979 -1.1402
H -0.5560 1.2204 1.4574
H 0.7021 1.7513 0.3320
H 2.0600 -0.1293 0.7677
H 1.2452 -0.0147 2.3172
H 1.1358 -2.3392 1.4404
H -0.4864 -1.6312 1.5010
H 1.1063 -0.2565 -1.4410
H -0.3986 -1.0029 -2.0272

FC(F)(F)N1CCNC1:

| conformer | shape | relative energy (kcal/mol) |
| --- | --- | --- |
| 1 | F1-C2-N5-C6 -65° | 0.00 |
| 2 | F1-C2-N5-C6 179° | 0.34 |

16
FC(F)(F)N1CCNC1 conformer 1, 0.00 kcal/mol
F 0.9741 -1.1236 1.6702
C -0.2283 -0.4831 1.7403
F -1.0964 -1.3999 2.1674
F -0.0910 0.4455 2.6850
N -0.6489 0.0823 0.5401
C 0.2167 1.1805 0.0587
C 0.4885 0.8049 -1.4084
N 0.3533 -0.6490 -1.4718
C -0.7561 -0.8961 -0.5762
H 1.1455 1.2135 0.6280
H -0.2891 2.1370 0.1619
H 1.4672 1.1269 -1.7511
H -0.2681 1.2477 -2.0562
H 1.1860 -1.0732 -1.0796
H -1.6871 -0.6971 -1.1033
H -0.7663 -1.9163 -0.2051

16
FC(F)(F)N1CCNC1 conformer 2, 0.34 kcal/mol
F -0.0076 -2.7872 -0.0179
C -0.6410 -1.7030 0.4335
F -1.0987 -1.9536 1.6606
F -1.7441 -1.5644 -0.3494
N 0.2123 -0.6068 0.4267
C -0.3875 0.6600 0.8938
C -0.0784 1.6322 -0.2497
N 1.1053 1.0818 -0.9108
C 0.8725 -0.3411 -0.8819
H -1.4557 0.5524 1.0741
H 0.0918 0.9657 1.8223
H 0.0975 2.6500 0.0866
H -0.8969 1.6398 -0.9695
H 1.9230 1.2887 -0.3500
H 0.2078 -0.6156 -1.7043
H 1.7997 -0.8989 -0.9640

FC(F)(F)N1CCOC1:

| conformer | shape | relative energy (kcal/mol) |
| --- | --- | --- |
| 1 | F1-C2-N5-C6 64° | 0.00 |
| 2 | F1-C2-N5-C6 63° | 0.31 |

15
FC(F)(F)N1CCOC1 conformer 1, 0.00 kcal/mol
F 0.4694 -1.0300 1.9753
C 1.2704 -0.2551 1.2084
F 1.5901 0.8020 1.9537
F 2.3724 -0.9717 0.9869
N 0.7033 0.1578 0.0003
C -0.4789 1.0288 0.1551
C -1.4692 0.4115 -0.8318
O -1.1121 -0.9599 -0.8614
C 0.2929 -0.9395 -0.8873
H -0.8658 0.9732 1.1715
H -0.2347 2.0607 -0.0814
H -1.3558 0.8526 -1.8270
H -2.5030 0.4916 -0.5125
H 0.6477 -0.7223 -1.8974
H 0.6734 -1.8995 -0.5525

15
FC(F)(F)N1CCOC1 conformer 2, 0.31 kcal/mol
F 1.0404 2.3635 0.3238
C 1.0431 1.0937 0.7289
F 1.4358 1.0574 1.9994
F 2.0047 0.4739 0.0107
N -0.2427 0.5421 0.5977
C -0.7226 0.4747 -0.7893
C -0.3485 -0.9462 -1.2490
O -0.0359 -1.6619 -0.0559
C -0.3631 -0.8347 1.0449
H -1.8010 0.6141 -0.7775
H -0.2758 1.2569 -1.3942
H -1.1751 -1.4288 -1.7702
H 0.5341 -0.9529 -1.8850
H 0.3067 -1.0552 1.8698
H -1.4001 -0.9966 1.3460

FC(F)(F)N1CN[C@@H]2CCC[C@H]21:

| conformer | shape | relative energy (kcal/mol) |
| --- | --- | --- |
| 1 | F1-C2-N5-C6 60° | 0.00 |
| 2 | F1-C2-N5-C6 -64° | 2.30 |
| 3 | F1-C2-N5-C6 54° | 3.78 |